# Conformers of Clc1ccccc1C#C[C@@]1(CC[C@]23CCN[C@H]2CC3)CCOC1, calculated (isolated molecules, atoms numbered as in the SMILES, hydrogens last, machine-learned potential, ±0.1 kcal/mol)

conformer  shape                                                            relative energy (kcal/mol)
1          C9-C10-C11-C12 -62°; C10-C11-C12-C13 175°; C11-C12-C13-C14 -63°  0.00
2          C9-C10-C11-C12 -61°; C10-C11-C12-C13 178°; C11-C12-C13-C14 174°  1.38
3          C9-C10-C11-C12 61°; C10-C11-C12-C13 -174°; C11-C12-C13-C14 176°  1.68
4          C9-C10-C11-C12 -45°; C10-C11-C12-C13 -69°; C11-C12-C13-C14 -53°  1.71
5          C9-C10-C11-C12 59°; C10-C11-C12-C13 -178°; C11-C12-C13-C14 176°  1.82